Distorted molecules: calculated positions (Å), displacements from the relaxed shape (Å), forces (eV/Å, ±0.009) and work on the way back, half of force times distance (eV); atoms in the order of the SMILES, hydrogens last

# CCC(=O)OC(C)=O

16
positions, displacements, forces, work
C 0.188 1.866 1.934 -0.009 -0.039 0.046 2.239 5.548 -0.016 0.119
C 0.659 0.644 1.356 0.034 0.135 -0.120 -1.280 -3.365 8.617 0.766
C 0.335 0.086 0.203 0.057 -0.112 0.154 -3.202 4.521 -11.469 1.228
O -0.082 1.030 -0.724 0.124 0.073 0.018 1.284 -5.323 3.466 0.083
O 0.655 -1.160 -0.093 0.016 -0.072 0.152 -0.799 -0.924 -1.927 0.120
C 0.288 -1.707 -1.528 -0.009 -0.002 -0.076 4.702 -2.718 -0.617 -0.005
C -1.100 -1.273 -2.155 -0.081 0.078 -0.085 4.859 -2.137 2.834 0.401
O 1.170 -2.549 -1.991 0.121 -0.018 -0.125 -5.598 5.172 2.837 0.563
H -0.810 2.121 1.756 0.071 0.098 -0.045 -1.740 -0.396 -0.020 0.081
H 0.661 2.754 1.323 -0.001 0.098 0.069 -0.461 -1.359 1.240 0.024
H 0.449 2.086 3.036 -0.034 -0.010 0.117 -0.306 -0.879 -1.839 0.098
H 0.241 -0.169 2.136 0.073 0.090 0.035 0.338 0.901 -1.116 -0.033
H 1.600 0.323 1.584 -0.103 -0.048 0.007 3.325 0.028 0.516 0.170
H -1.237 -2.176 -2.559 0.086 0.010 0.135 -1.509 -2.905 -2.635 0.257
H -0.939 -0.458 -2.695 -0.040 0.000 -0.018 0.586 3.094 -2.726 -0.013
H -1.745 -1.086 -1.417 0.026 0.049 -0.101 -2.438 0.743 2.856 0.158

Sum of the work: 4.014 eV. Energy above the relaxed shape: 4.400 eV

# C#C/N=C/C=C\S(C)(=O)=O

17
positions, displacements, forces, work
C -3.905 -2.435 -0.208 0.000 0.000 0.000 -5.678 -0.488 -0.005 0.000
C -2.704 -2.310 -0.198 0.000 0.000 0.000 0.107 0.024 0.006 0.000
N -1.362 -2.288 -0.222 0.000 0.000 0.000 0.038 -0.018 -0.009 0.000
C -0.762 -1.188 0.082 0.000 0.000 0.000 0.010 0.027 0.013 0.000
C 0.692 -1.203 0.031 0.000 0.000 0.000 0.006 0.000 0.000 0.000
C 1.543 -0.194 0.275 0.000 0.000 0.000 -0.018 0.011 -0.010 0.000
S 1.134 1.443 0.780 0.000 0.000 0.000 0.063 -0.042 -0.002 0.000
C 1.471 2.388 -0.672 0.000 0.000 0.000 -0.011 0.007 0.000 0.000
O -0.269 1.539 1.052 0.000 0.000 0.000 -0.054 0.015 0.012 0.000
O 2.091 1.808 1.779 0.000 0.000 0.000 0.000 0.007 -0.002 0.000
H -5.280 -2.551 -0.208 -0.317 -0.026 0.000 5.525 0.467 0.001 0.882
H -1.289 -0.284 0.363 0.000 0.000 0.000 -0.001 -0.012 -0.005 0.000
H 1.113 -2.163 -0.244 0.000 0.000 0.000 -0.002 0.003 0.001 0.000
H 2.612 -0.344 0.203 0.000 0.000 0.000 0.003 -0.004 0.005 0.000
H 0.786 2.089 -1.460 0.000 0.000 0.000 0.004 0.000 0.000 0.000
H 1.304 3.426 -0.391 0.000 0.000 0.000 -0.001 0.001 -0.005 0.000
H 2.507 2.240 -0.964 0.000 0.000 0.000 0.007 0.002 0.000 0.000

Sum of the work: 0.882 eV. Energy above the relaxed shape: 1.178 eV

# c1coc(-c2ccc([C@H]3CO3)o2)c1

21
positions, displacements, forces, work
C 1.012 1.398 3.509 0.019 0.029 -0.094 -0.331 4.443 5.694 0.206
C 1.624 0.237 3.725 0.009 0.067 0.015 -0.108 -1.828 -3.418 0.087
O 1.524 -0.684 2.616 0.124 -0.100 0.020 -4.026 4.905 -0.596 0.501
C 0.542 0.120 1.822 -0.079 -0.042 0.056 0.893 2.143 0.460 0.067
C 0.258 -0.395 0.517 -0.006 0.044 0.006 0.638 1.114 4.205 -0.035
C 0.537 -1.565 0.051 -0.013 0.072 0.117 3.935 -6.480 -0.464 0.286
C 0.054 -1.660 -1.214 0.167 -0.022 0.120 -3.965 1.376 -5.705 0.689
C -0.707 -0.497 -1.488 0.039 -0.054 -0.061 1.953 0.374 4.348 0.105
C -1.569 0.203 -2.445 0.008 0.028 0.026 1.939 -0.937 1.645 -0.016
C -1.069 0.472 -3.737 -0.034 0.020 0.069 3.877 2.597 -3.002 0.144
O -1.798 -0.610 -3.527 0.086 0.064 0.042 -3.055 -3.543 -1.275 0.272
O -0.486 0.267 -0.270 0.046 -0.039 0.039 -2.953 2.430 -3.591 0.185
C 0.238 1.490 2.356 -0.102 0.122 0.026 1.866 -5.720 -1.912 0.469
H 0.971 2.246 4.479 -0.026 0.091 0.143 0.284 -2.549 -3.137 0.344
H 2.147 -0.308 4.391 -0.072 -0.024 -0.081 1.625 -0.449 2.873 0.169
H 1.194 -2.421 0.365 0.042 -0.005 -0.002 -0.800 1.507 0.537 0.021
H 0.002 -2.365 -2.073 0.137 0.053 0.000 0.703 -0.136 1.441 -0.045
H -2.343 0.829 -2.147 0.055 0.044 -0.035 -1.355 0.635 1.078 0.042
H -1.399 1.253 -4.368 0.077 0.017 0.039 -1.500 0.897 -0.282 0.056
H -0.052 0.339 -4.097 -0.052 0.134 -0.094 0.468 -0.555 0.916 0.092
H -0.269 2.292 1.845 -0.014 0.145 -0.044 -0.087 -0.222 0.187 0.020

Sum of the work: 3.659 eV. Energy above the relaxed shape: 3.866 eV

# C=C[C@H](O/C=C\P(C)C)C(F)(F)F

25
positions, displacements, forces, work
C 0.220 0.757 -3.226 -0.016 -0.182 0.001 -19.948 16.670 -6.169 1.360
C 1.104 0.202 -2.835 -0.009 0.217 0.099 18.891 -16.773 5.858 1.615
C 0.980 -0.870 -1.663 -0.075 -0.039 0.014 0.456 1.645 -1.054 0.057
O -0.164 -0.264 -0.838 -0.197 0.098 0.001 5.396 -2.065 -3.791 0.635
C -0.628 -1.253 -0.107 -0.029 0.040 -0.051 1.036 -3.136 -0.107 0.075
C -1.412 -0.793 0.793 0.001 0.117 -0.134 -3.836 -5.332 5.507 0.683
P -1.909 0.801 1.335 -0.121 -0.014 -0.008 3.449 2.711 -2.938 0.216
C -0.170 1.496 1.918 -0.055 0.055 0.141 3.198 -10.059 -6.502 0.823
C -2.454 0.544 2.888 -0.010 0.009 -0.149 4.807 3.697 7.064 0.534
C 2.408 -0.865 -1.031 0.025 -0.100 -0.106 -3.809 2.848 4.258 0.416
F 2.410 -1.489 0.106 0.067 0.030 -0.071 -0.168 -5.351 1.782 0.149
F 3.392 -1.229 -1.741 0.018 -0.001 -0.046 1.322 -0.186 -1.680 -0.051
F 2.558 0.325 -0.383 -0.133 -0.149 0.174 1.044 3.170 -2.705 0.541
H -0.669 1.267 -2.425 -0.096 0.085 0.129 2.118 -2.354 -2.371 0.355
H 0.207 1.438 -4.118 -0.112 -0.053 0.032 0.168 -1.085 0.624 -0.029
H 2.017 -0.184 -3.524 0.091 0.071 0.082 -1.840 1.410 1.398 -0.024
H 0.833 -2.040 -1.901 -0.070 -0.152 0.021 -0.356 2.885 -0.089 0.208
H -0.271 -2.426 -0.203 0.134 -0.098 0.107 -1.062 3.364 -0.062 0.239
H -1.834 -1.833 1.407 0.092 -0.134 -0.056 0.737 3.256 -1.196 0.151
H -0.213 2.304 2.328 0.012 -0.116 0.085 -1.104 9.560 4.283 0.379
H 0.538 0.890 2.634 0.137 0.120 0.170 -1.876 0.198 -1.215 0.220
H 0.543 1.587 0.946 0.064 0.032 0.072 -1.781 0.008 2.099 -0.019
H -1.654 0.169 3.685 0.101 0.217 0.035 -1.527 0.049 -1.861 0.104
H -3.271 0.065 2.969 0.129 0.048 -0.011 -5.803 -3.985 0.533 0.473
H -2.723 1.523 3.476 -0.109 0.024 -0.039 0.490 -1.146 -1.665 0.008

Sum of the work: 9.117 eV. Energy above the relaxed shape: 9.237 eV